Reaction enthalpies from bond strengths (computed, isolated molecules, 298.15 K, bond dissociation enthalpies in kJ/mol, from a machine-learned potential, ±2 kJ/mol):

CSCC#CCC=O + water (O) → CSCC#CCC(=O)O + hydrogen ([H][H])
Broken: C-H in CSCC#CCC=O 374.2, O-H in water (O) 496.4
Formed: C-O in CSCC#CCC(=O)O 457.0, H-H in hydrogen ([H][H]) 435.4
ΔH = 870.6 - 892.4 = -21.8 kJ/mol